Proton affinities (computed, isolated molecules, 298.15 K, machine-learned potential, ±2 kJ/mol)

**CS(=O)(=O)C1CCC(=O)C(C2CC2)C1**

ion formed                         atom  proton affinity (kJ/mol)
CS(=O)(=O)C1CCC(=[OH+])C(C2CC2)C1  O     876
CS(=O)(=[OH+])C1CCC(=O)C(C2CC2)C1  O     813

**CN(C)c1cccc2cc(S)[nH]c12**

ion formed                     atom  proton affinity (kJ/mol)
C[NH+](C)c1cccc2cc(S)[nH]c12   N     928
CN(C)c1cccc2cc([SH2+])[nH]c12  S     783

**C=CC(CC(=O)O)S(C)=O**

ion formed               atom  proton affinity (kJ/mol)
C=CC(CC(=O)O)S(C)=[OH+]  O     917

**CC(C)(C)c1ccc2ccc(C(F)(F)F)nc2c1**

ion formed                            atom  proton affinity (kJ/mol)
CC(C)(C)c1ccc2ccc(C(F)(F)F)[nH+]c2c1  N     932

**C=Cc1ccnc(O)n1**

ion formed           atom  proton affinity (kJ/mol)
C=Cc1cc[nH+]c(O)n1   N     921
C=Cc1ccnc(O)[nH+]1   N     913
C=Cc1ccnc([OH2+])n1  O     746

**NC(=O)c1cccc(C(=O)OCS)c1**

ion formed                     atom  proton affinity (kJ/mol)
NC(=[OH+])c1cccc(C(=O)OCS)c1   O     882
NC(=O)c1cccc(C(=[OH+])OCS)c1   O     838
NC(=O)c1cccc(C(=O)OC[SH2+])c1  S     784
NC(=O)c1cccc(C(=O)[OH+]CS)c1   O     754

**CCc1nc2ccc(C(C)=O)cc2[nH]1**

ion formed                      atom  proton affinity (kJ/mol)
CCc1[nH]c2cc(C(C)=O)ccc2[nH+]1  N     962
CCc1nc2ccc(C(C)=[OH+])cc2[nH]1  O     898

**Sc1ncon1**

ion formed     atom  proton affinity (kJ/mol)
Sc1noc[nH+]1   N     818
Sc1nco[nH+]1   N     811
[SH2+]c1ncon1  S     703